## Conformers of CS(=O)(=O)/C=C/[C@@H]1C[C@H]1C=O, computed (gas phase, atoms numbered as in the SMILES, hydrogens last, ±0.1 kcal/mol)

conformer: shape, ΔE (kcal/mol)
1: C1-S2-C5-C6 -113°; C5-C6-C7-C8 -151°; C8-C9-C10-O11 29°, 0.00
2: C1-S2-C5-C6 114°; C5-C6-C7-C8 -11°; C8-C9-C10-O11 32°, 1.41
3: C1-S2-C5-C6 -114°; C5-C6-C7-C8 80°; C8-C9-C10-O11 32°, 1.94